**Calculated bond strengths (gas phase, 298.15 K, machine-learned potential, ±0.6 kcal/mol)**

**COC(=O)C1CCC(=O)C(C(N)=O)C1**

bond,radicals formed,bond dissociation enthalpy (kcal/mol)
C-O,[CH3] + NC(=O)C1CC(C([O])=O)CCC1=O,88.3
C-O,C[O] + NC(=O)C1CC([C]=O)CCC1=O,100.9
C-C,CO[C]=O + NC(=O)C1C[CH]CCC1=O,93.0
C-C,COC(=O)C1C[CH]C(=O)CC1 + N[C]=O,79.9
C-N,COC(=O)C1CCC(=O)C([C]=O)C1 + [NH2],102.6
C-H,[CH2]OC(=O)C1CCC(=O)C(C(N)=O)C1 + [H],99.8
C-H,COC(=O)[C]1CCC(=O)C(C(N)=O)C1 + [H],92.8
C-H,COC(=O)C1[CH]CC(=O)C(C(N)=O)C1 + [H],98.7
C-H,COC(=O)C1C[CH]C(=O)C(C(N)=O)C1 + [H],89.1
C-H,COC(=O)C1CCC(=O)[C](C(N)=O)C1 + [H],87.2
N-H,COC(=O)C1CCC(=O)C(C([NH])=O)C1 + [H],113.7
C-H,COC(=O)C1[CH]C(C(N)=O)C(=O)CC1 + [H],100.5

**COC(=O)C1CCC(=O)C(C)C1**

bond,radicals formed,bond dissociation enthalpy (kcal/mol)
C-O,[CH3] + CC1CC(C([O])=O)CCC1=O,87.5
C-O,C[O] + CC1CC([C]=O)CCC1=O,100.3
C-C,CO[C]=O + CC1C[CH]CCC1=O,92.6
C-C,COC(=O)C1C[CH]C(=O)CC1 + [CH3],81.9
C-H,[CH2]OC(=O)C1CCC(=O)C(C)C1 + [H],99.5
C-H,COC(=O)[C]1CCC(=O)C(C)C1 + [H],91.6
C-H,COC(=O)C1[CH]CC(=O)C(C)C1 + [H],99.4
C-H,COC(=O)C1C[CH]C(=O)C(C)C1 + [H],91.8
C-H,COC(=O)C1CCC(=O)[C](C)C1 + [H],87.7
C-H,[CH2]C1CC(C(=O)OC)CCC1=O + [H],102.1
C-H,COC(=O)C1[CH]C(C)C(=O)CC1 + [H],99.5

**COC(=O)C1CCC(=O)C(C=O)C1**

bond,radicals formed,bond dissociation enthalpy (kcal/mol)
C-O,[CH3] + [O]C(=O)C1CCC(=O)C(C=O)C1,87.7
C-O,C[O] + O=[C]C1CCC(=O)C(C=O)C1,100.4
C-C,CO[C]=O + O=CC1C[CH]CCC1=O,92.4
C-C,COC(=O)C1C[CH]C(=O)CC1 + [CH]=O,73.5
C-H,[CH2]OC(=O)C1CCC(=O)C(C=O)C1 + [H],99.2
C-H,COC(=O)[C]1CCC(=O)C(C=O)C1 + [H],91.3
C-H,COC(=O)C1[CH]CC(=O)C(C=O)C1 + [H],99.7
C-H,COC(=O)C1C[CH]C(=O)C(C=O)C1 + [H],89.9
C-H,COC(=O)C1CCC(=O)[C](C=O)C1 + [H],85.0
C-H,COC(=O)C1CCC(=O)C([C]=O)C1 + [H],90.6
C-H,COC(=O)C1[CH]C(C=O)C(=O)CC1 + [H],99.1